## Conformers (calculated, gas phase, atoms numbered as in the SMILES, hydrogens last, machine-learned potential, ±0.4 kJ/mol)

### N=C(CO)OCc1ccccc1

conformer	shape	relative energy (kJ/mol)
1	N1-C2-C3-O4 0°; C2-C3-O4-H16 -1°; N1-C2-O5-C6 -3°; C2-O5-C6-C7 72°; O5-C6-C7-C8 37°; hydrogen bond O4-H···N1 2.03 Å	0.00
2	N1-C2-C3-O4 0°; C2-C3-O4-H16 0°; N1-C2-O5-C6 1°; C2-O5-C6-C7 178°; O5-C6-C7-C8 93°; hydrogen bond O4-H···N1 2.03 Å	2.13
3	N1-C2-C3-O4 2°; C2-C3-O4-H16 -2°; N1-C2-O5-C6 -168°; C2-O5-C6-C7 73°; O5-C6-C7-C8 33°; hydrogen bond O4-H···N1 1.99 Å	11.44
4	N1-C2-C3-O4 -138°; C2-C3-O4-H16 -51°; N1-C2-O5-C6 5°; C2-O5-C6-C7 172°; O5-C6-C7-C8 -72°	14.47

### CCc1ccc(C(F)F)o1

conformer	shape	relative energy (kJ/mol)
1	C1-C2-C3-C4 1°; C5-C6-C7-F8 10°	0.00
2	C1-C2-C3-C4 -118°; C5-C6-C7-F8 -10°	0.21
3	C1-C2-C3-C4 -117°; C5-C6-C7-F8 10°	0.33

### CC(=O)NC1(NC(=O)c2ncnc3ccccc23)CCC1

conformer	shape	relative energy (kJ/mol)
1	C1-C2-N4-C5 169°; C2-N4-C5-N6 -61°; N4-C5-N6-C7 -64°; C5-N6-C7-O8 -5°; N6-C7-C9-N10 -6°	0.00
2	C1-C2-N4-C5 -168°; C2-N4-C5-N6 -178°; N4-C5-N6-C7 -61°; C5-N6-C7-O8 3°; N6-C7-C9-N10 -4°; hydrogen bond N4-H···O8 2.29 Å	8.22
3	C1-C2-N4-C5 -179°; C2-N4-C5-N6 -65°; N4-C5-N6-C7 -177°; C5-N6-C7-O8 8°; N6-C7-C9-N10 10°	11.00
4	C1-C2-N4-C5 -18°; C2-N4-C5-N6 -65°; N4-C5-N6-C7 -61°; C5-N6-C7-O8 -3°; N6-C7-C9-N10 -1°	16.92

### C(=C/OCc1ccncc1)/Cc1ccccc1

conformer	shape	relative energy (kJ/mol)
1	C1-C2-O3-C4 139°; C2-O3-C4-C5 -76°; O3-C4-C5-C6 -77°; C2-C1-C11-C12 -117°; C1-C11-C12-C13 61°	0.00
2	C1-C2-O3-C4 -148°; C2-O3-C4-C5 73°; O3-C4-C5-C6 -148°; C2-C1-C11-C12 123°; C1-C11-C12-C13 142°	0.90
3	C1-C2-O3-C4 -160°; C2-O3-C4-C5 75°; O3-C4-C5-C6 -165°; C2-C1-C11-C12 -109°; C1-C11-C12-C13 -118°	3.57
4	C1-C2-O3-C4 174°; C2-O3-C4-C5 -70°; O3-C4-C5-C6 -25°; C2-C1-C11-C12 -120°; C1-C11-C12-C13 -97°	4.20

### C(=C\OCc1ccncc1)/Cc1ccccc1

conformer	shape	relative energy (kJ/mol)
1	C1-C2-O3-C4 -8°; C2-O3-C4-C5 -67°; O3-C4-C5-C6 -37°; C2-C1-C11-C12 -122°; C1-C11-C12-C13 28°	0.00
2	C1-C2-O3-C4 4°; C2-O3-C4-C5 -75°; O3-C4-C5-C6 153°; C2-C1-C11-C12 118°; C1-C11-C12-C13 -67°	3.75
3	C1-C2-O3-C4 -4°; C2-O3-C4-C5 74°; O3-C4-C5-C6 24°; C2-C1-C11-C12 -121°; C1-C11-C12-C13 -103°	3.95
4	C1-C2-O3-C4 0°; C2-O3-C4-C5 180°; O3-C4-C5-C6 -35°; C2-C1-C11-C12 118°; C1-C11-C12-C13 -59°	4.63
5	C1-C2-O3-C4 1°; C2-O3-C4-C5 179°; O3-C4-C5-C6 -3°; C2-C1-C11-C12 2°; C1-C11-C12-C13 85°	5.16